## Computed vibrations of NC[C@@H]1C[C@H](S)[C@@H]([N+](=O)[O-])C[C@@H]1NCc1c[nH]nn1, C10H18N6O2S (gas phase, harmonic)

Frequencies (harmonic, cm-1): 22, 29, 42, 50, 57, 67, 94, 137, 152, 157, 204, 212, 216, 237, 266, 273, 291, 299, 324, 375, 413, 441, 448, 502, 524, 564, 583, 649, 677, 706, 720, 756, 769, 792, 806, 816, 839, 857, 885, 893, 942, 956, 984, 988, 999, 1018, 1037, 1043, 1061, 1066, 1084, 1101, 1119, 1125, 1132, 1148, 1174, 1182, 1221, 1237, 1242, 1268, 1274, 1293, 1305, 1312, 1314, 1333, 1342, 1352, 1368, 1376, 1393, 1397, 1405, 1417, 1419, 1427, 1490, 1498, 1501, 1511, 1517, 1544, 1603, 1616, 1661, 2707, 2954, 2984, 2989, 2999, 3041, 3050, 3065, 3068, 3082, 3097, 3104, 3130, 3288, 3508, 3512, 3596, 3669
Zero-point energy: 8.293 eV
Entropy at 298.15 K (vibrations below 60 cm^-1 counted as 60): 592.1 J/(mol K)
Rotational constants (GHz): 0.454, 0.201, 0.166